Computed electron affinities of radicals (isolated molecules, 298.15 K, from a machine-learned potential, ±0.017 eV)

radical: anion; electron affinity (eV)
[NH]CCCO: [NH-]CCCO; 1.216
NCCC[O]: NCCC[O-]; 2.076
[NH]CCC[N+](=O)[O-]: [NH-]CCC[N+](=O)[O-]; 1.308
[NH]CCCc1cccs1: [NH-]CCCc1cccs1; 0.974
[NH]CCCl: [NH-]CCCl; 1.267